Bonds broken and formed (computed, isolated molecules, 298.15 K, bond dissociation enthalpies in kcal/mol, ±0.6 kcal/mol)

C1=C(Cc2ccccc2)C1c1ccccc1 + hydrogen sulfide (S) → SC1C=C1Cc1ccccc1 + benzene (c1ccccc1)
Broken: C-C in C1=C(Cc2ccccc2)C1c1ccccc1 106.2, S-H in hydrogen sulfide (S) 90.9
Formed: C-S in SC1C=C1Cc1ccccc1 76.4, C-H in benzene (c1ccccc1) 112.6
ΔH = 197.1 - 189.0 = 8.1 kcal/mol

C1=C(Oc2ccccc2)C1 + hydrogen sulfide (S) → SC1=CC1 + phenol (Oc1ccccc1)
Broken: C-O in C1=C(Oc2ccccc2)C1 76.4, S-H in hydrogen sulfide (S) 90.9
Formed: C-S in SC1=CC1 87.3, O-H in phenol (Oc1ccccc1) 87.6
ΔH = 167.3 - 174.9 = -7.6 kcal/mol